# Reaction enthalpies from bond strengths, computed (isolated molecules, 298.15 K, bond dissociation enthalpies in kJ/mol, ±1.8 kJ/mol)

OC(O)CCCl + F (hydrogen fluoride) -> FCCCl + OCO; broken C-C in OC(O)CCCl 381, F-H in F (hydrogen fluoride) 570; formed C-F in FCCCl 465, C-H in OCO 411; ΔH 951 - 876 = 75 kJ/mol